Conformers, computed (gas phase, atoms numbered as in the SMILES, hydrogens last, from a machine-learned potential, ±0.1 kcal/mol)

CNC[Si](C)(C)c1ccc(CCCc2ccncc2)c(C(=O)O)c1:

conformer  shape                                                                                                   ΔE (kcal/mol)
1          C1-N2-C3-Si4 177°; N2-C3-Si4-C5 66°; C3-Si4-C7-C8 -30°; C9-C10-C11-C12 108°; C10-C11-C12-C13 -45°       0.00
2          C1-N2-C3-Si4 174°; N2-C3-Si4-C5 -174°; C3-Si4-C7-C8 140°; C9-C10-C11-C12 103°; C10-C11-C12-C13 -73°     0.52
3          C1-N2-C3-Si4 179°; N2-C3-Si4-C5 55°; C3-Si4-C7-C8 73°; C9-C10-C11-C12 93°; C10-C11-C12-C13 179°         1.96
4          C1-N2-C3-Si4 -92°; N2-C3-Si4-C5 -66°; C3-Si4-C7-C8 96°; C9-C10-C11-C12 -111°; C10-C11-C12-C13 49°       2.31
5          C1-N2-C3-Si4 -179°; N2-C3-Si4-C5 -167°; C3-Si4-C7-C8 -51°; C9-C10-C11-C12 -105°; C10-C11-C12-C13 -168°  2.35

COC(C)(OC)c1ccc(C#N)cc1:

conformer  shape                                                  ΔE (kcal/mol)
1          C1-O2-C3-C4 55°; O2-C3-O5-C6 -55°; O2-C3-C7-C8 -18°    0.00
2          C1-O2-C3-C4 47°; O2-C3-O5-C6 57°; O2-C3-C7-C8 -8°      4.11
3          C1-O2-C3-C4 58°; O2-C3-O5-C6 -179°; O2-C3-C7-C8 63°    4.83
4          C1-O2-C3-C4 -178°; O2-C3-O5-C6 -68°; O2-C3-C7-C8 -29°  5.48
5          C1-O2-C3-C4 23°; O2-C3-O5-C6 53°; O2-C3-C7-C8 148°     6.13